**Deprotonation enthalpies (calculated, isolated molecules, 298.15 K, from a machine-learned potential, ±2 kJ/mol)**

Cc1ccc(COC(=O)CO)cc1

ion formed,atom,deprotonation enthalpy (kJ/mol)
Cc1ccc(COC(=O)C[O-])cc1,O,1536.2
Cc1ccc(COC(=O)[CH-]O)cc1,C,1537.0

O=C(OC[N+](=O)[O-])C(O)C1CC1

ion formed,atom,deprotonation enthalpy (kJ/mol)
O=C(O[CH-][N+](=O)[O-])C(O)C1CC1,C,1457.2
O=C(OC[N+](=O)[O-])[C-](O)C1CC1,C,1478.5
O=C(OC[N+](=O)[O-])C([O-])C1CC1,O,1498.8

Cc1nsc(C=Cc2cc(N)ccn2)n1

ion formed,atom,deprotonation enthalpy (kJ/mol)
Cc1nsc(C=Cc2cc([NH-])ccn2)n1,N,1457.9

CN(C)CNC(=O)C(N)Cc1ccccc1

ion formed,atom,deprotonation enthalpy (kJ/mol)
CN(C)C[N-]C(=O)C(N)Cc1ccccc1,N,1477.7
CN(C)CNC(=O)[C-](N)Cc1ccccc1,C,1548.4
CN(C)CNC(=O)C([NH-])Cc1ccccc1,N,1559.4

CCc1ccc(-c2ccccc2)[nH]1

ion formed,atom,deprotonation enthalpy (kJ/mol)
CCc1ccc(-c2ccccc2)[n-]1,N,1456.7

COC(CO)CC(C)=O

ion formed,atom,deprotonation enthalpy (kJ/mol)
COC([CH-]C(C)=O)CO,C,1476.5
[CH2-]C(=O)CC(CO)OC,C,1481.0
COC(C[O-])CC(C)=O,O,1536.9